Computed geometry (gas phase, Å, at the energy minimum)

25
C6H12N2O4S
C -1.603 0.121 0.213
N 0.732 -0.319 -0.602
C -1.474 1.556 -0.292
H -2.456 1.964 -0.525
H -1.046 2.184 0.494
C -0.594 1.598 -1.535
N 1.625 1.930 -0.520
H -2.074 -0.505 -0.549
O 1.868 1.714 0.655
C 0.761 0.938 -1.292
H -0.440 2.614 -1.894
S -0.285 -2.131 0.981
O -0.406 -2.889 -0.237
O 1.983 2.913 -1.148
H 1.299 0.813 -2.228
C 1.307 -2.444 1.670
H 0.540 -1.064 -1.262
H -1.074 1.032 -2.336
C -0.206 -0.405 0.511
H 2.062 -2.149 0.947
O -1.272 -2.262 2.010
H -2.212 0.068 1.114
H 1.345 -3.514 1.859
H 1.403 -1.886 2.597
H 0.216 0.122 1.368
SMILES: CS(=O)(=O)[C@@H]1CCC[C@@H]([N+](=O)[O-])N1

25
C6H12N2O4S
N -0.181 0.768 -0.305
H 1.643 -1.346 -0.242
C -0.342 -2.137 -0.571
H 0.634 0.985 -0.874
C 0.213 -0.122 0.779
H -0.628 -0.239 1.468
H 0.351 2.732 1.495
H 0.033 -3.078 -0.970
H 0.112 -1.032 -2.375
H -1.226 -2.376 0.027
H -0.051 1.871 3.022
C -0.741 -1.210 -1.715
O 2.513 1.088 0.759
S 1.508 0.698 1.708
C 0.716 -1.488 0.319
H -2.106 0.023 -0.572
C -1.178 0.128 -1.131
O -0.592 1.691 -2.754
C 0.736 2.155 2.329
O -2.663 1.041 -2.664
H 0.940 -2.110 1.184
H 1.521 2.698 2.850
N -1.509 1.049 -2.270
O 1.847 -0.153 2.810
H -1.550 -1.637 -2.307
SMILES: CS(=O)(=O)[C@@H]1CCC[C@H]([N+](=O)[O-])N1